**Computed isomers (gas phase, 298.15 K)**

C20H23N3O (±1.4 kJ/mol):

{"isomer": "C=C[C@@H](C)c1cccc(/N=C/[C@H]2CCc3nc(OC)cnc3C2)c1", "delta_h_relative_to_the_lowest_isomer_listed_kj_per_mol": 0.0}
{"isomer": "C=C[C@@H](C)c1cccc(/N=C/[C@@H]2CCc3nc(OC)cnc3C2)c1", "delta_h_relative_to_the_lowest_isomer_listed_kj_per_mol": 0.9}
{"isomer": "C=C[C@@H](C)c1cccc(/N=C\\[C@@H]2CCc3nc(OC)cnc3C2)c1", "delta_h_relative_to_the_lowest_isomer_listed_kj_per_mol": 5.7}
{"isomer": "C=C[C@@H](C)c1cccc(/N=C\\[C@H]2CCc3nc(OC)cnc3C2)c1", "delta_h_relative_to_the_lowest_isomer_listed_kj_per_mol": 9.2}

C7H11N3O2S (±2 kJ/mol):

{"isomer": "C[C@@](CO)(CC(N)=O)c1ncns1", "delta_h_relative_to_the_lowest_isomer_listed_kj_per_mol": 0.0}
{"isomer": "NS(=O)(=O)[C@@H]1CCc2nc[nH]c2C1", "delta_h_relative_to_the_lowest_isomer_listed_kj_per_mol": 42.1}
{"isomer": "CC(=O)CCc1nc(NCO)ns1", "delta_h_relative_to_the_lowest_isomer_listed_kj_per_mol": 44.6}
{"isomer": "CNc1ccc(S(N)(=O)=O)c(C)n1", "delta_h_relative_to_the_lowest_isomer_listed_kj_per_mol": 68.5}
{"isomer": "CN(CS(N)(=O)=O)c1ccccn1", "delta_h_relative_to_the_lowest_isomer_listed_kj_per_mol": 98.3}
{"isomer": "CCn1nncc1SCC(=O)OC", "delta_h_relative_to_the_lowest_isomer_listed_kj_per_mol": 168.8}
{"isomer": "CCN[C@@H](C(=O)OC)c1cnns1", "delta_h_relative_to_the_lowest_isomer_listed_kj_per_mol": 184.1}
{"isomer": "CC(C)c1cnnc(S(N)(=O)=O)c1", "delta_h_relative_to_the_lowest_isomer_listed_kj_per_mol": 188.6}
{"isomer": "CNc1cc(S(C)(=O)=O)c(C)nn1", "delta_h_relative_to_the_lowest_isomer_listed_kj_per_mol": 206.9}
{"isomer": "O=S(=O)(Nc1cc[nH]n1)C1CCC1", "delta_h_relative_to_the_lowest_isomer_listed_kj_per_mol": 211.7}
{"isomer": "CN(C)CS(=O)(=O)c1cccnn1", "delta_h_relative_to_the_lowest_isomer_listed_kj_per_mol": 293.1}
{"isomer": "ONc1n[nH]cc1C[C@@H]1OCCS1", "delta_h_relative_to_the_lowest_isomer_listed_kj_per_mol": 305.6}

C13H14BrN3OS4 (±1.3 kJ/mol):

{"isomer": "C[C@@]1(CSc2cccs2)CC[C@](/C=C/Br)(Oc2nnsn2)S1", "delta_h_relative_to_the_lowest_isomer_listed_kj_per_mol": 0.0}
{"isomer": "C[C@@]1(CSc2cccs2)CC[C@@](/C=C/Br)(Oc2nnsn2)S1", "delta_h_relative_to_the_lowest_isomer_listed_kj_per_mol": 8.7}
{"isomer": "C[C@@]1(CSc2cccs2)CC[C@@](/C=C\\Br)(Oc2nnsn2)S1", "delta_h_relative_to_the_lowest_isomer_listed_kj_per_mol": 9.3}
{"isomer": "C[C@@]1(CSc2cccs2)CC[C@](/C=C\\Br)(Oc2nnsn2)S1", "delta_h_relative_to_the_lowest_isomer_listed_kj_per_mol": 13.9}

C3H7O4P (±0.8 kJ/mol):

{"isomer": "O=P(O)(O)/C=C\\CO", "delta_h_relative_to_the_lowest_isomer_listed_kj_per_mol": 0.0}
{"isomer": "O=P(O)(O)/C=C/CO", "delta_h_relative_to_the_lowest_isomer_listed_kj_per_mol": 12.9}

C12H14BrNO (±3 kJ/mol):

{"isomer": "O=C1C[C@@H](Br)CCN1Cc1ccccc1", "delta_h_relative_to_the_lowest_isomer_listed_kj_per_mol": 0.0}
{"isomer": "N#Cc1ccc([C@@H](Br)CCCCO)cc1", "delta_h_relative_to_the_lowest_isomer_listed_kj_per_mol": 79.2}
{"isomer": "O=C1C[C@@H](Cc2ccccc2)CCN1Br", "delta_h_relative_to_the_lowest_isomer_listed_kj_per_mol": 89.1}

C10H11NO (±2 kJ/mol):

{"isomer": "NC(=O)/C=C/Cc1ccccc1", "delta_h_relative_to_the_lowest_isomer_listed_kj_per_mol": 0.0}
{"isomer": "CC(=O)N/C=C/c1ccccc1", "delta_h_relative_to_the_lowest_isomer_listed_kj_per_mol": 0.3}
{"isomer": "CC(=O)/C=C/c1ccc(N)cc1", "delta_h_relative_to_the_lowest_isomer_listed_kj_per_mol": 31.5}
{"isomer": "CC(=O)C/C=C/c1ccncc1", "delta_h_relative_to_the_lowest_isomer_listed_kj_per_mol": 73.8}
{"isomer": "Nc1ccc(/C=C/[C@@H]2CO2)cc1", "delta_h_relative_to_the_lowest_isomer_listed_kj_per_mol": 165.4}

C14H20 (±3 kJ/mol):

{"isomer": "C/C(=C/C(C)(C)C)c1ccc(C)cc1", "delta_h_relative_to_the_lowest_isomer_listed_kj_per_mol": 0.0}
{"isomer": "CC(C)(Cc1ccccc1)CC1CC1", "delta_h_relative_to_the_lowest_isomer_listed_kj_per_mol": 42.8}
{"isomer": "C[C@@H](CCCc1ccccc1)C1CC1", "delta_h_relative_to_the_lowest_isomer_listed_kj_per_mol": 50.1}
{"isomer": "C[C@@H](CCC1CC1)Cc1ccccc1", "delta_h_relative_to_the_lowest_isomer_listed_kj_per_mol": 51.5}

C7H10O (±1.5 kJ/mol):

{"isomer": "C=C/C=C/C(=O)CC", "delta_h_relative_to_the_lowest_isomer_listed_kj_per_mol": 0.0}
{"isomer": "CC(C)/C=C/C=C=O", "delta_h_relative_to_the_lowest_isomer_listed_kj_per_mol": 26.4}
{"isomer": "C=CCCC(=O)C=C", "delta_h_relative_to_the_lowest_isomer_listed_kj_per_mol": 29.9}
{"isomer": "C=CC(=O)CC1CC1", "delta_h_relative_to_the_lowest_isomer_listed_kj_per_mol": 57.7}
{"isomer": "C=C(C)C=C=COC", "delta_h_relative_to_the_lowest_isomer_listed_kj_per_mol": 154.6}